Computed positions (Å), relaxed molecules. Atoms in the order of the SMILES, hydrogens last

atom x y z
C1 0.159 -2.497 -0.094
C2 0.894 -1.545 0.833
N3 0.984 -0.194 0.305
C4 -0.088 0.642 0.406
O5 -1.083 0.383 1.053
N6 0.074 1.868 -0.236
C7 -1.077 2.646 -0.486
Cl8 -1.963 2.143 -1.991
H9 0.104 -3.492 0.347
H10 0.671 -2.579 -1.053
H11 -0.854 -2.141 -0.269
H12 1.909 -1.890 1.024
H13 0.378 -1.477 1.788
H14 1.669 -0.011 -0.405
H15 0.816 1.943 -0.911
H16 -1.776 2.519 0.330
H17 -0.817 3.685 -0.641

Bonds of each atom but hydrogen, with their lengths:
C1: C2 1.519, H9 1.090, H10 1.090, H11 1.088
C2: C1 1.519, N3 1.453, H12 1.089, H13 1.088
N3: C2 1.453, C4 1.363, H14 1.003
C4: N3 1.363, O5 1.215, N6 1.393
O5: C4 1.215
N6: C4 1.393, C7 1.412, H15 1.006
C7: N6 1.412, Cl8 1.817, H16 1.082, H17 1.082
Cl8: C7 1.817

Double bond: C4=O5

SMILES: CCNC(=O)NCCl

---

atom x y z
C1 -2.738 -0.032 -0.691
C2 -1.632 0.437 -0.825
C3 -0.312 0.967 -0.916
S4 0.354 1.344 -2.354
C5 0.405 1.112 0.400
C6 0.655 -0.231 1.089
C7 1.249 -1.325 0.245
O8 0.402 -0.374 2.261
H9 -3.714 -0.439 -0.596
H10 -0.188 1.717 1.084
H11 1.368 1.591 0.223
H12 1.549 -2.153 0.879
H13 2.097 -0.949 -0.326
H14 0.504 -1.667 -0.475

Bonds of each atom but hydrogen, with their lengths:
C1: C2 1.209, H9 1.062
C2: C1 1.209, C3 1.425
C3: C2 1.425, S4 1.629, C5 1.506
S4: C3 1.629
C5: C3 1.506, C6 1.530, H10 1.089, H11 1.090
C6: C5 1.530, C7 1.504, O8 1.207
C7: C6 1.504, H12 1.085, H13 1.089, H14 1.091
O8: C6 1.207

Double bonds: C3=S4, C6=O8
Triple bond: C1#C2

SMILES: C#CC(=S)CC(C)=O